**Conformers of C=C(CO/C=C/c1ccco1)OC(C)=O, calculated (gas phase, atoms numbered as in the SMILES, hydrogens last, ±0.1 kcal/mol)**

conformer: shape | ΔE (kcal/mol)
1: C1-C2-C3-O4 -6°; C2-C3-O4-C5 -82°; C3-O4-C5-C6 6°; C5-C6-C7-C8 -179°; C1-C2-O12-C13 107° | 0.00
2: C1-C2-C3-O4 126°; C2-C3-O4-C5 179°; C3-O4-C5-C6 0°; C5-C6-C7-C8 179°; C1-C2-O12-C13 124° | 1.12
3: C1-C2-C3-O4 123°; C2-C3-O4-C5 -180°; C3-O4-C5-C6 0°; C5-C6-C7-C8 180°; C1-C2-O12-C13 119° | 1.14
4: C1-C2-C3-O4 -27°; C2-C3-O4-C5 -76°; C3-O4-C5-C6 4°; C5-C6-C7-C8 -179°; C1-C2-O12-C13 -127° | 1.38
5: C1-C2-C3-O4 -10°; C2-C3-O4-C5 -76°; C3-O4-C5-C6 177°; C5-C6-C7-C8 -180°; C1-C2-O12-C13 106° | 1.56